Reaction enthalpies from bond strengths (computed, gas phase, 298.15 K, bond dissociation enthalpies in kJ/mol, ±2 kJ/mol)

CSC(=O)CC(C)C + BrBr -> CBr + CSC(=O)CC(C)Br; broken C-C in CSC(=O)CC(C)C 370.6, Br-Br in BrBr 192.5; formed C-Br in CBr 293.5, C-Br in CSC(=O)CC(C)Br 294.2; ΔH 563.1 - 587.7 = -24.6 kJ/mol

CC(=O)NC1CC=CCC1 + [H][H] -> CC(N)=O + C1=CCCCC1; broken N-C in CC(=O)NC1CC=CCC1 403.6, H-H in [H][H] 435.4; formed N-H in CC(N)=O 466.9, C-H in C1=CCCCC1 413.4; ΔH 839.0 - 880.3 = -41.3 kJ/mol